Bond dissociation enthalpy by substituent, calculated (isolated molecules, 298.15 K, machine-learned potential, ±2 kJ/mol)

substituent: molecule; product; bond dissociation enthalpy (kJ/mol)
- nitro: CN(Cc1ccc(N)cc1)C(=O)C[N+](=O)[O-]; [CH2]N(Cc1ccc(N)cc1)C(=O)C[N+](=O)[O-] + [H]; 392
- vinyl: C=CCC(=O)N(C)Cc1ccc(N)cc1; [CH2]N(Cc1ccc(N)cc1)C(=O)CC=C + [H]; 392
- chloro: CN(Cc1ccc(N)cc1)C(=O)CCl; [CH2]N(Cc1ccc(N)cc1)C(=O)CCl + [H]; 390
- H: CC(=O)N(C)Cc1ccc(N)cc1; [CH2]N(Cc1ccc(N)cc1)C(C)=O + [H]; 386
- amino: CN(Cc1ccc(N)cc1)C(=O)CN; [CH2]N(Cc1ccc(N)cc1)C(=O)CN + [H]; 387
- ethyl: CCCC(=O)N(C)Cc1ccc(N)cc1; [CH2]N(Cc1ccc(N)cc1)C(=O)CCC + [H]; 386
- mercapto: CN(Cc1ccc(N)cc1)C(=O)CS; [CH2]N(Cc1ccc(N)cc1)C(=O)CS + [H]; 389

- methoxycarbonyl: COC(=O)CC(N)CN; COC(=O)[CH]C(N)CN + [H]; 399
- methoxy: COCC(N)CN; CO[CH]C(N)CN + [H]; 401
- isopropyl: CC(C)CC(N)CN; CC(C)[CH]C(N)CN + [H]; 416
- H: CC(N)CN; [CH2]C(N)CN + [H]; 427
- hydroxy: NCC(N)CO; NCC(N)[CH]O + [H]; 392
- bromo: NCC(N)CBr; NCC(N)[CH]Br + [H]; 417
- cyclobutyl: NCC(N)CC1CCC1; NCC(N)[CH]C1CCC1 + [H]; 410
- nitro: NCC(N)C[N+](=O)[O-]; NCC(N)[CH][N+](=O)[O-] + [H]; 414
- carboxy: NCC(N)CC(=O)O; NCC(N)[CH]C(=O)O + [H]; 402
- methylsulfonyl: CS(=O)(=O)CC(N)CN; CS(=O)(=O)[CH]C(N)CN + [H]; 425
- trifluoromethoxy: NCC(N)COC(F)(F)F; NCC(N)[CH]OC(F)(F)F + [H]; 416
- tert-butyl: CC(C)(C)CC(N)CN; CC(C)(C)[CH]C(N)CN + [H]; 413
- mercapto: NCC(N)CS; NCC(N)[CH]S + [H]; 393
- fluoro: NCC(N)CF; NCC(N)[CH]F + [H]; 421

- H: CC(=O)CN(C)C(C)=O; CC(=O)[CH]N(C)C(C)=O + [H]; 353
- tert-butyl: CC(=O)CN(C)C(=O)CC(C)(C)C; CC(=O)[CH]N(C)C(=O)CC(C)(C)C + [H]; 357
- carboxy: CC(=O)CN(C)C(=O)CC(=O)O; CC(=O)[CH]N(C)C(=O)CC(=O)O + [H]; 367
- acetoxy: CC(=O)CN(C)C(=O)COC(C)=O; CC(=O)[CH]N(C)C(=O)COC(C)=O + [H]; 361
- cyano: CC(=O)CN(C)C(=O)CC#N; CC(=O)[CH]N(C)C(=O)CC#N + [H]; 360
- aminomethyl: CC(=O)CN(C)C(=O)CCN; CC(=O)[CH]N(C)C(=O)CCN + [H]; 375
- dimethylamino: CC(=O)CN(C)C(=O)CN(C)C; CC(=O)[CH]N(C)C(=O)CN(C)C + [H]; 358
- bromo: CC(=O)CN(C)C(=O)CBr; CC(=O)[CH]N(C)C(=O)CBr + [H]; 359
- dimethylphosphino: CC(=O)CN(C)C(=O)CP(C)C; CC(=O)[CH]N(C)C(=O)CP(C)C + [H]; 379
- methylsulfonyl: CC(=O)CN(C)C(=O)CS(C)(=O)=O; CC(=O)[CH]N(C)C(=O)CS(C)(=O)=O + [H]; 382
- mercapto: CC(=O)CN(C)C(=O)CS; CC(=O)[CH]N(C)C(=O)CS + [H]; 364
- vinyl: C=CCC(=O)N(C)CC(C)=O; C=CCC(=O)N(C)[CH]C(C)=O + [H]; 358
- nitro: CC(=O)CN(C)C(=O)C[N+](=O)[O-]; CC(=O)[CH]N(C)C(=O)C[N+](=O)[O-] + [H]; 361
- trifluoromethyl: CC(=O)CN(C)C(=O)CC(F)(F)F; CC(=O)[CH]N(C)C(=O)CC(F)(F)F + [H]; 364
- methoxycarbonyl: COC(=O)CC(=O)N(C)CC(C)=O; COC(=O)CC(=O)N(C)[CH]C(C)=O + [H]; 385
- chloro: CC(=O)CN(C)C(=O)CCl; CC(=O)[CH]N(C)C(=O)CCl + [H]; 359
- isopropyl: CC(=O)CN(C)C(=O)CC(C)C; CC(=O)[CH]N(C)C(=O)CC(C)C + [H]; 354
- ethynyl: C#CCC(=O)N(C)CC(C)=O; C#CCC(=O)N(C)[CH]C(C)=O + [H]; 357
- cyclopropyl: CC(=O)CN(C)C(=O)CC1CC1; CC(=O)[CH]N(C)C(=O)CC1CC1 + [H]; 354
- acetamido: CC(=O)CN(C)C(=O)CNC(C)=O; CC(=O)[CH]N(C)C(=O)CNC(C)=O + [H]; 388
- benzyl: CC(=O)CN(C)C(=O)CCc1ccccc1; CC(=O)[CH]N(C)C(=O)CCc1ccccc1 + [H]; 356
- ethyl: CCCC(=O)N(C)CC(C)=O; CCCC(=O)N(C)[CH]C(C)=O + [H]; 366
- hydroxymethyl: CC(=O)CN(C)C(=O)CCO; CC(=O)[CH]N(C)C(=O)CCO + [H]; 359
- 4-pyridyl: CC(=O)CN(C)C(=O)Cc1ccncc1; CC(=O)[CH]N(C)C(=O)Cc1ccncc1 + [H]; 364
- amino: CC(=O)CN(C)C(=O)CN; CC(=O)[CH]N(C)C(=O)CN + [H]; 355
- hydroxy: CC(=O)CN(C)C(=O)CO; CC(=O)[CH]N(C)C(=O)CO + [H]; 359
- methylthio: CSCC(=O)N(C)CC(C)=O; CSCC(=O)N(C)[CH]C(C)=O + [H]; 358
- fluoro: CC(=O)CN(C)C(=O)CF; CC(=O)[CH]N(C)C(=O)CF + [H]; 360
- methoxy: COCC(=O)N(C)CC(C)=O; COCC(=O)N(C)[CH]C(C)=O + [H]; 363
- acetyl: CC(=O)CC(=O)N(C)CC(C)=O; CC(=O)[CH]N(C)C(=O)CC(C)=O + [H]; 370
- carbamoyl: CC(=O)CN(C)C(=O)CC(N)=O; CC(=O)[CH]N(C)C(=O)CC(N)=O + [H]; 372
- methyl: CCC(=O)N(C)CC(C)=O; CCC(=O)N(C)[CH]C(C)=O + [H]; 354
- phenyl: CC(=O)CN(C)C(=O)Cc1ccccc1; CC(=O)[CH]N(C)C(=O)Cc1ccccc1 + [H]; 357
- formyl: CC(=O)CN(C)C(=O)CC=O; CC(=O)[CH]N(C)C(=O)CC=O + [H]; 363